Bond dissociation enthalpy by substituent, calculated (isolated molecules, 298.15 K, ±0.02 eV)

substituent	molecule	product	bond dissociation enthalpy (eV)
cyano	N#Cc1cccc(S(=O)(=O)NCCl)c1	N#Cc1c[c]ccc1 + O=[S](=O)NCCl	3.664
formyl	O=Cc1cccc(S(=O)(=O)NCCl)c1	O=Cc1c[c]ccc1 + O=[S](=O)NCCl	3.690
methylsulfonyl	CS(=O)(=O)c1cccc(S(=O)(=O)NCCl)c1	CS(=O)(=O)c1c[c]ccc1 + O=[S](=O)NCCl	3.695
hydroxymethyl	O=S(=O)(NCCl)c1cccc(CO)c1	O=[S](=O)NCCl + OCc1c[c]ccc1	3.696
methoxycarbonyl	COC(=O)c1cccc(S(=O)(=O)NCCl)c1	COC(=O)c1c[c]ccc1 + O=[S](=O)NCCl	3.707
mercapto	O=S(=O)(NCCl)c1cccc(S)c1	O=[S](=O)NCCl + Sc1c[c]ccc1	3.709
vinyl	C=Cc1cccc(S(=O)(=O)NCCl)c1	C=Cc1c[c]ccc1 + O=[S](=O)NCCl	3.728
methyl	Cc1cccc(S(=O)(=O)NCCl)c1	Cc1c[c]ccc1 + O=[S](=O)NCCl	3.734
acetamido	CC(=O)Nc1cccc(S(=O)(=O)NCCl)c1	CC(=O)Nc1c[c]ccc1 + O=[S](=O)NCCl	3.737
cyclopropyl	O=S(=O)(NCCl)c1cccc(C2CC2)c1	O=[S](=O)NCCl + [c]1cccc(C2CC2)c1	3.739
phenyl	O=S(=O)(NCCl)c1cccc(-c2ccccc2)c1	O=[S](=O)NCCl + [c]1cccc(-c2ccccc2)c1	3.748
isopropyl	CC(C)c1cccc(S(=O)(=O)NCCl)c1	CC(C)c1c[c]ccc1 + O=[S](=O)NCCl	3.755